Conformers, computed (isolated molecules, atoms numbered as in the SMILES, hydrogens last, from a machine-learned potential, ±0.1 kcal/mol)

O=C(OCOC1(OCCCO)CC1)[C@]12CNC[C@@H]1CCCN2

| conformer | shape | ΔE (kcal/mol) |
| --- | --- | --- |
| 1 | O1-C2-O3-C4 4°; C2-O3-C4-O5 -78°; O3-C4-O5-C6 -116°; C4-O5-C6-O7 66°; O5-C6-O7-C8 85°; C2 on C14 axial; C15 on C14 equatorial; C17 on C18 equatorial; hydrogen bond O11-H···N16 1.95 Å | 0.00 |
| 2 | O1-C2-O3-C4 -10°; C2-O3-C4-O5 -126°; O3-C4-O5-C6 55°; C4-O5-C6-O7 36°; O5-C6-O7-C8 73°; C2 on C14 axial; C15 on C14 equatorial; C17 on C18 equatorial | 0.24 |
| 3 | O1-C2-O3-C4 -9°; C2-O3-C4-O5 -77°; O3-C4-O5-C6 155°; C4-O5-C6-O7 69°; O5-C6-O7-C8 67°; C2 on C14 axial; C15 on C14 equatorial; C17 on C18 equatorial | 2.26 |
| 4 | O1-C2-O3-C4 -1°; C2-O3-C4-O5 161°; O3-C4-O5-C6 76°; C4-O5-C6-O7 64°; O5-C6-O7-C8 68°; C2 on C14 axial; C15 on C14 equatorial; C17 on C18 equatorial | 5.00 |
| 5 | O1-C2-O3-C4 -8°; C2-O3-C4-O5 -69°; O3-C4-O5-C6 -45°; C4-O5-C6-O7 88°; O5-C6-O7-C8 63°; C2 on C14 axial; C15 on C14 equatorial; C17 on C18 equatorial | 6.05 |

CO[C@H]1CCC[C@@H](N(C)c2csc3c2CCCC3)O1

| conformer | shape | ΔE (kcal/mol) |
| --- | --- | --- |
| 1 | C1-O2-C3-C4 175°; C6-C7-N8-C9 -62°; C7-N8-C10-C11 89°; O2 on C3 equatorial; N8 on C7 equatorial | 0.00 |
| 2 | C1-O2-C3-C4 -58°; C6-C7-N8-C9 -167°; C7-N8-C10-C11 -95°; O2 on C3 equatorial; N8 on C7 equatorial | 0.64 |
| 3 | C1-O2-C3-C4 178°; C6-C7-N8-C9 -162°; C7-N8-C10-C11 -90° | 1.44 |
| 4 | C1-O2-C3-C4 171°; C6-C7-N8-C9 46°; C7-N8-C10-C11 -24° | 1.73 |
| 5 | C1-O2-C3-C4 161°; C6-C7-N8-C9 -174°; C7-N8-C10-C11 -48°; O2 on C3 axial; N8 on C7 axial | 2.83 |

C=C[C@H]1CN[C@H](OC2CCCCC2)C[C@H]2C[C@H](C(F)F)NC[C@@H]21

| conformer | shape | ΔE (kcal/mol) |
| --- | --- | --- |
| 1 | C1-C2-C3-C4 107°; N5-C6-O7-C8 64°; C6-O7-C8-C9 -113°; C16-C17-C18-F19 -58° | 0.00 |
| 2 | C1-C2-C3-C4 115°; N5-C6-O7-C8 78°; C6-O7-C8-C9 83°; C16-C17-C18-F19 -71° | 2.06 |
| 3 | C1-C2-C3-C4 -94°; N5-C6-O7-C8 64°; C6-O7-C8-C9 -114°; C16-C17-C18-F19 -57° | 2.19 |
| 4 | C1-C2-C3-C4 114°; N5-C6-O7-C8 98°; C6-O7-C8-C9 171°; C16-C17-C18-F19 -71° | 2.51 |
| 5 | C1-C2-C3-C4 109°; N5-C6-O7-C8 176°; C6-O7-C8-C9 -58°; C16-C17-C18-F19 -179° | 3.49 |

C=C[C@H]1CN[C@H](OC2CCCCC2)C[C@@H]2C[C@H](C(F)F)NC[C@@H]21

| conformer | shape | ΔE (kcal/mol) |
| --- | --- | --- |
| 1 | C1-C2-C3-C4 -116°; N5-C6-O7-C8 70°; C6-O7-C8-C9 -158°; C16-C17-C18-F19 63° | 0.00 |
| 2 | C1-C2-C3-C4 113°; N5-C6-O7-C8 78°; C6-O7-C8-C9 88°; C16-C17-C18-F19 59° | 0.28 |
| 3 | C1-C2-C3-C4 119°; N5-C6-O7-C8 72°; C6-O7-C8-C9 -152°; C16-C17-C18-F19 -58° | 1.14 |
| 4 | C1-C2-C3-C4 115°; N5-C6-O7-C8 148°; C6-O7-C8-C9 154°; C16-C17-C18-F19 59° | 1.41 |
| 5 | C1-C2-C3-C4 -35°; N5-C6-O7-C8 100°; C6-O7-C8-C9 -56°; C16-C17-C18-F19 179° | 3.92 |